Reaction energies, calculated (isolated molecules, 298.15 K, ±0.03 eV):

reaction,type,heat of reaction (eV)
CS(=O)C(=O)C(=O)Cl + chlorine (ClCl) -> O=C(Cl)C(=O)S(=O)CCl + hydrogen chloride (Cl),chlorination of a saturated carbon,-1.045
CSC(=O)C(=O)B(O)O + methanol (CO) -> COC(O)(B(O)O)C(=O)SC,addition of methanol to the carbonyl group,-0.542
CSC(=O)C(=O)C#N + hydrogen ([H][H]) -> CSC(=O)C(O)C#N,hydrogenation of the C=O bond,-1.053
CSC(=O)C(=O)C(=O)O + water (O) -> CSC(=O)C(O)(O)C(=O)O,hydration of the carbonyl group,-0.634